Calculated effects of one substituent (isolated molecules, 298.15 K, from a machine-learned potential, ±0.02 eV)

Bond dissociation enthalpy

substituent: molecule | product | bond dissociation enthalpy (eV)
phenyl: CCC1CCN(c2ccccc2)CC1 | CCC1C[CH]N(c2ccccc2)CC1 + [H] | 3.699
cyclopropyl: CCC1CCN(C2CC2)CC1 | CCC1C[CH]N(C2CC2)CC1 + [H] | 3.852
carbamoyl: CCC1CCN(C(N)=O)CC1 | CCC1C[CH]N(C(N)=O)CC1 + [H] | 3.981
H: CCC1CCNCC1 | CCC1C[CH]NCC1 + [H] | 3.985
nitro: CCC1CCN([N+](=O)[O-])CC1 | CCC1C[CH]N([N+](=O)[O-])CC1 + [H] | 4.034
methoxycarbonyl: CCC1CCN(C(=O)OC)CC1 | CCC1C[CH]N(C(=O)OC)CC1 + [H] | 4.042
acetyl: CCC1CCN(C(C)=O)CC1 | CCC1C[CH]N(C(C)=O)CC1 + [H] | 4.056
mercapto: CCC1CCN(S)CC1 | CCC1C[CH]N(S)CC1 + [H] | 4.064
acetamido: CCC1CCN(NC(C)=O)CC1 | CCC1C[CH]N(NC(C)=O)CC1 + [H] | 4.066
methoxy: CCC1CCN(OC)CC1 | CCC1C[CH]N(OC)CC1 + [H] | 4.120
methylsulfonyl: CCC1CCN(S(C)(=O)=O)CC1 | CCC1C[CH]N(S(C)(=O)=O)CC1 + [H] | 4.150
fluoro: CCC1CCN(F)CC1 | CCC1C[CH]N(F)CC1 + [H] | 4.169

ethynyl: C#CCC(=O)N(C)CC#N | C#C[CH2] + CN([C]=O)CC#N | 3.216
phenyl: CN(CC#N)C(=O)Cc1ccccc1 | CN([C]=O)CC#N + [CH2]c1ccccc1 | 3.260
formyl: CN(CC#N)C(=O)CC=O | CN([C]=O)CC#N + [CH2]C=O | 3.397
mercapto: CN(CC#N)C(=O)CS | CN([C]=O)CC#N + [CH2]S | 3.445
methylthio: CSCC(=O)N(C)CC#N | [CH2]SC + CN([C]=O)CC#N | 3.445
amino: CN(CC#N)C(=O)CN | CN([C]=O)CC#N + [CH2]N | 3.474
cyclopropyl: CN(CC#N)C(=O)CC1CC1 | CN([C]=O)CC#N + [CH2]C1CC1 | 3.626
oxiranyl: CN(CC#N)C(=O)CC1CO1 | CN([C]=O)CC#N + [CH2]C1CO1 | 3.664
fluoro: CN(CC#N)C(=O)CF | CN([C]=O)CC#N + [CH2]F | 3.666
trifluoromethyl: CN(CC#N)C(=O)CC(F)(F)F | CN([C]=O)CC#N + [CH2]C(F)(F)F | 3.706
methyl: CCC(=O)N(C)CC#N | [CH2]C + CN([C]=O)CC#N | 3.764
methylsulfonyl: CN(CC#N)C(=O)CS(C)(=O)=O | CN([C]=O)CC#N + [CH2]S(C)(=O)=O | 3.857

Proton affinity

substituent: molecule | product | proton affinity (eV)
trifluoromethyl: Fc1cc(C(F)(F)F)[nH]n1 | Fc1cc(C(F)(F)F)[nH][nH+]1 | 8.480
formyl: O=Cc1cc(F)n[nH]1 | O=Cc1cc(F)[nH+][nH]1 | 8.599
carboxy: O=C(O)c1cc(F)n[nH]1 | O=C(O)c1cc(F)[nH+][nH]1 | 8.674
trifluoromethoxy: Fc1cc(OC(F)(F)F)[nH]n1 | Fc1cc(OC(F)(F)F)[nH][nH+]1 | 8.734
bromo: Fc1cc(Br)[nH]n1 | Fc1cc(Br)[nH][nH+]1 | 8.758
methoxycarbonyl: COC(=O)c1cc(F)n[nH]1 | COC(=O)c1cc(F)[nH+][nH]1 | 8.820
mercapto: Fc1cc(S)[nH]n1 | Fc1cc(S)[nH][nH+]1 | 8.888
vinyl: C=Cc1cc(F)n[nH]1 | C=Cc1cc(F)[nH+][nH]1 | 9.082
acetoxy: CC(=O)Oc1cc(F)n[nH]1 | CC(=O)Oc1cc(F)[nH+][nH]1 | 9.160
ethyl: CCc1cc(F)n[nH]1 | CCc1cc(F)[nH+][nH]1 | 9.196
cyclopropyl: Fc1cc(C2CC2)[nH]n1 | Fc1cc(C2CC2)[nH][nH+]1 | 9.253
carboxymethyl: O=C(O)Cc1cc(F)n[nH]1 | O=C(O)Cc1cc(F)[nH+][nH]1 | 9.259